Conformers, calculated (gas phase, atoms numbered as in the SMILES, hydrogens last, ±0.4 kJ/mol)

CC(C)(C)/C=C\C=C\CO

conformer: shape | ΔE (kJ/mol)
- 1: C1-C2-C5-C6 61°; C5-C6-C7-C8 180°; C7-C8-C9-O10 -120°; C8-C9-O10-H26 54° | 0.0
- 2: C1-C2-C5-C6 0°; C5-C6-C7-C8 -180°; C7-C8-C9-O10 120°; C8-C9-O10-H26 -54° | 1.4
- 3: C1-C2-C5-C6 0°; C5-C6-C7-C8 -180°; C7-C8-C9-O10 7°; C8-C9-O10-H26 61° | 3.3
- 4: C1-C2-C5-C6 -61°; C5-C6-C7-C8 179°; C7-C8-C9-O10 -126°; C8-C9-O10-H26 -170° | 5.2
- 5: C1-C2-C5-C6 -180°; C5-C6-C7-C8 -179°; C7-C8-C9-O10 -114°; C8-C9-O10-H26 -60° | 6.0

OCN1CCNCC1

- 1: H9-O1-C2-N3 -52°; O1-C2-N3-C4 -68°; C2 on N3 equatorial | 0.0
- 2: H9-O1-C2-N3 -75°; O1-C2-N3-C4 67°; C2 on N3 equatorial | 2.2
- 3: H9-O1-C2-N3 -179°; O1-C2-N3-C4 64°; C2 on N3 equatorial | 5.0
- 4: H9-O1-C2-N3 -179°; O1-C2-N3-C4 -64°; C2 on N3 equatorial | 5.7
- 5: H9-O1-C2-N3 -147°; O1-C2-N3-C4 -167°; C2 on N3 equatorial | 12.6